**Calculated geometry (gas phase, Å, at the energy minimum)**

N[C@@H](O)C(=O)OCF, C3H6FNO3

Rotational constants (GHz): 4.501, 1.147, 1.053

14
N[C@@H](O)C(=O)OCF
H 0.73 2.83 1.26
N 1.21 -1.66 -0.20
O 0.36 1.23 0.12
C 0.24 -0.90 -0.94
H -1.49 -1.74 -0.86
H 0.75 -0.37 -1.73
O -0.81 -1.64 -1.53
C -0.36 0.10 0.04
C -0.11 2.18 1.04
H 0.75 -2.21 0.52
O -1.34 -0.14 0.70
F -1.10 2.92 0.47
H -0.51 1.70 1.92
H 1.69 -2.30 -0.82

O=C(CCO)/N=C\c1ccc(Cl)cc1, C10H10ClNO2

Rotational constants (GHz): 1.133, 0.306, 0.255

24
O=C(CCO)/N=C\c1ccc(Cl)cc1
O 1.05 2.43 0.29
N 1.50 0.94 -1.38
H 3.36 0.43 0.48
H -1.17 -1.14 -3.27
H -3.27 -2.19 -2.47
C -0.64 -0.34 -1.35
Cl -4.44 -2.27 0.11
H 0.62 1.88 2.34
C 2.34 0.49 0.87
C -1.01 -0.25 -0.00
O 1.01 1.13 2.79
H 2.84 1.99 2.33
H 0.73 0.02 -2.98
H 1.93 -0.52 0.82
C -2.18 -0.84 0.45
C -2.99 -1.54 -0.45
H -2.47 -0.77 1.48
C -2.63 -1.65 -1.79
C 0.59 0.24 -1.92
C 1.54 1.37 -0.06
H -0.42 0.29 0.72
H 2.86 0.33 2.94
C -1.46 -1.05 -2.23
C 2.33 1.02 2.29

CO[C@@H]1C[C@@H]([C@@H](CC=O)c2ccccc2Br)[C@@H](O)CC[C@@H]1F, C17H22BrFO3

Rotational constants (GHz): 0.324, 0.156, 0.134

44
CO[C@@H]1C[C@@H]([C@@H](CC=O)c2ccccc2Br)[C@@H](O)CC[C@@H]1F
H 2.29 -0.25 1.78
C -0.81 0.39 2.77
F 0.39 2.01 -2.40
C -0.60 -0.31 1.42
C 0.08 0.55 0.34
C 0.23 -0.32 -0.92
H 0.06 -1.16 1.60
C 1.62 1.36 -2.27
O 1.35 -0.36 3.56
H 1.00 3.07 -0.06
H 2.76 3.08 -1.74
H -0.99 1.46 2.66
C 1.40 -0.09 -1.87
H 1.16 1.58 1.86
C -4.46 -1.89 0.23
H 1.89 -1.90 -4.56
C 1.85 2.39 0.07
H 0.12 0.66 4.76
H 3.41 1.56 -1.16
H -0.57 1.40 0.10
C 2.23 -1.30 -3.72
H 2.32 -0.46 -1.42
C -1.94 -0.87 0.97
C 2.49 2.12 -1.29
H 2.08 1.38 -3.26
H -0.67 -0.25 -1.52
C 0.31 0.22 3.76
C 1.38 1.18 0.87
H 0.31 -1.37 -0.61
H 2.88 -1.92 -3.08
H 2.82 -0.46 -4.10
H -2.48 0.80 -0.26
H -1.70 0.00 3.27
H 2.59 2.92 0.68
C -4.04 -0.66 -0.24
Br -1.36 -3.12 2.66
H -4.67 -0.08 -0.90
O 1.09 -0.88 -3.02
C -3.64 -2.62 1.09
H -5.43 -2.29 -0.05
O 2.44 0.24 0.97
C -2.41 -2.10 1.45
H -3.96 -3.57 1.48
C -2.80 -0.16 0.13